## Calculated reaction thermochemistry (gas phase, 298.15 K, ±0.03 eV)

reaction: type | reaction enthalpy (eV)
CC(C)(C)c1nncs1 + methane, C ⇌ ethane, CC + CC(C)c1nncs1: exchange of groups with methane | 0.213
CC(C)(C)c1nncs1 + nitric acid, O[N+](=O)[O-] ⇌ CC(C)(C)c1nnc([N+](=O)[O-])s1 + water, O: nitration of the aromatic ring with nitric acid | -0.894
CC(C)(C)c1nncs1 + chlorine, ClCl ⇌ CC(C)(CCl)c1nncs1 + hydrogen chloride, Cl: chlorination of a saturated carbon | -1.223
CC(C)(C)c1nncs1 + chlorine, ClCl ⇌ CC(C)(C)c1nnc(Cl)s1 + hydrogen chloride, Cl: chlorination of the aromatic ring | -1.110
CC(C)(C)c1nncs1 + methane, C ⇌ isobutane, CC(C)C + Cc1nncs1: exchange of groups with methane | 0.205
Oc1cscc1Br + chlorine, ClCl ⇌ Oc1csc(Cl)c1Br + hydrogen chloride, Cl: chlorination of the aromatic ring | -1.067
Oc1cscc1Br + nitric acid, O[N+](=O)[O-] ⇌ O=[N+]([O-])c1scc(Br)c1O + water, O: nitration of the aromatic ring with nitric acid | -1.287
Oc1cscc1Br + chlorine, ClCl ⇌ Oc1c(Br)csc1Cl + hydrogen chloride, Cl: chlorination of the aromatic ring | -1.043
Oc1cscc1Br + hydrogen chloride, Cl ⇌ Oc1cscc1Cl + hydrogen bromide, Br: exchange of bromine for chlorine | 0.071
Oc1cscc1Br + nitric acid, O[N+](=O)[O-] ⇌ O=[N+]([O-])c1scc(O)c1Br + water, O: nitration of the aromatic ring with nitric acid | -0.989
N#CC=CC(=O)CC#N + hydrogen bromide, Br ⇌ N#CCC(=O)CC(Br)C#N: addition of hydrogen bromide to the C=C bond | -0.516
N#CC=CC(=O)CC#N + hydrogen, [H][H] ⇌ N#CCCC(=O)CC#N: hydrogenation of the C=C bond | -1.338
N#CC=CC(=O)CC#N + 1,3-butadiene, C=CC=C ⇌ N#CCC(=O)C1CC=CCC1C#N: Diels-Alder reaction with 1,3-butadiene | -1.799
N#CC=CC(=O)CC#N + methane, C ⇌ CC=CC#N + N#CCC=O: exchange of groups with methane | 0.245
N#CC=CC(=O)CC#N + water, O ⇌ N#CC=CC(O)(O)CC#N: hydration of the carbonyl group | -0.337
N#CC=CC(=O)CC#N + hydrogen, [H][H] ⇌ N#CC=CC(O)CC#N: hydrogenation of the C=O bond | -0.802
N#CC=CC(=O)CC#N + hydrogen cyanide, C#N ⇌ N#CC=CC(O)(C#N)CC#N: addition of hydrogen cyanide to the carbonyl group | -0.367
N#CC=CC(=O)CC#N + methanol, CO ⇌ COC(O)(C=CC#N)CC#N: addition of methanol to the carbonyl group | -0.533
Cc1cc(S)no1 + nitric acid, O[N+](=O)[O-] ⇌ Cc1onc(S)c1[N+](=O)[O-] + water, O: nitration of the aromatic ring with nitric acid | -1.113
Cc1cc(S)no1 + chlorine, ClCl ⇌ Sc1cc(CCl)on1 + hydrogen chloride, Cl: chlorination of a saturated carbon | -0.997
CC(C)(C)N1CC1CF + methane, C ⇌ CC1CN1C(C)(C)C + fluoromethane, CF: exchange of groups with methane | 0.227
CC(C)(C)N1CC1CF + chlorine, ClCl ⇌ CC(C)(C)N1C(Cl)C1CF + hydrogen chloride, Cl: chlorination of a saturated carbon | -1.298
CC(C)(C)N1CC1CF + chlorine, ClCl ⇌ CC(C)(CCl)N1CC1CF + hydrogen chloride, Cl: chlorination of a saturated carbon | -1.248
CC(C)(C)N1CC1CF + methane, C ⇌ ethane, CC + CC(C)N1CC1CF: exchange of groups with methane | 0.133
C=CCOCS(C)=O + bromine, BrBr ⇌ CS(=O)COCC(Br)CBr: addition of bromine to the C=C bond | -1.285
C=CCOCS(C)=O + water, O ⇌ CS(=O)COCCCO: addition of water to the C=C bond | -0.500
C=CCOCS(C)=O + hydrogen, [H][H] ⇌ CCCOCS(C)=O: hydrogenation of the C=C bond | -1.375
C=CCOCS(C)=O + hydrogen bromide, Br ⇌ CC(Br)COCS(C)=O: addition of hydrogen bromide to the C=C bond | -0.876
C=CCOCS(C)=O + chlorine, ClCl ⇌ C=CCOC(Cl)S(C)=O + hydrogen chloride, Cl: chlorination of a saturated carbon | -1.333
C=CCOCS(C)=O + water, O ⇌ CC(O)COCS(C)=O: addition of water to the C=C bond | -0.630
C=CCOCS(C)=O + hydrogen chloride, Cl ⇌ CC(Cl)COCS(C)=O: addition of hydrogen chloride to the C=C bond | -0.782
C=CCOCS(C)=O + methane, C ⇌ ethylene, C=C + CCOCS(C)=O: exchange of groups with methane | 0.153